Computed enthalpies of isomers (isolated molecules, 298.15 K):

**C7H15BrN2 (±0.009 eV)**

{"isomer": "NN[C@H]1CCCC[C@H](Br)C1", "relative_enthalpy_ev": 0.000}
{"isomer": "NN[C@H]1CCCC[C@@H](Br)C1", "relative_enthalpy_ev": 0.026}

**C6H5F3O2 (±0.009 eV)**

{"isomer": "C#CC/C(O)=C/OC(F)(F)F", "relative_enthalpy_ev": 0.000}
{"isomer": "C#CC/C(O)=C\\OC(F)(F)F", "relative_enthalpy_ev": 0.114}

**C11H14BrNO2 (±0.03 eV)**

{"isomer": "Nc1ccc(CC[C@H](Br)CC(=O)O)cc1", "relative_enthalpy_ev": 0.000}
{"isomer": "CC(=O)O[C@H](Br)CCc1ccc(N)cc1", "relative_enthalpy_ev": 0.330}
{"isomer": "COC(=O)CC[C@H](Br)c1ccc(N)cc1", "relative_enthalpy_ev": 0.418}
{"isomer": "O=C(NCc1ccccc1)[C@H](Br)CCO", "relative_enthalpy_ev": 0.550}
{"isomer": "COc1ccc([C@H](Br)CCC(N)=O)cc1", "relative_enthalpy_ev": 0.581}
{"isomer": "COC(=O)c1cc(C(C)(C)C)cc(Br)n1", "relative_enthalpy_ev": 0.668}
{"isomer": "COc1ccc(CC[C@H](Br)C(N)=O)cc1", "relative_enthalpy_ev": 0.669}
{"isomer": "COc1ccc(CN(C)C(=O)CBr)cc1", "relative_enthalpy_ev": 1.303}
{"isomer": "CO/C(Cc1ccc(OC)cc1)=N/CBr", "relative_enthalpy_ev": 1.930}
{"isomer": "CC(C)[C@H](Br)Cc1ccc([N+](=O)[O-])cc1", "relative_enthalpy_ev": 3.244}

**C9H7FS (±0.02 eV)**

{"isomer": "Cc1ccc2cscc2c1F", "relative_enthalpy_ev": 0.000}
{"isomer": "C#Cc1cc(F)cc(SC)c1", "relative_enthalpy_ev": 1.638}
{"isomer": "Fc1ccc(CC#CS)cc1", "relative_enthalpy_ev": 1.718}
{"isomer": "Fc1ccc([C@H]2C=C2S)cc1", "relative_enthalpy_ev": 2.248}

**C13H16N8O2 (±0.04 eV)**

{"isomer": "O=C[C@H]1CN[C@@H]2CC[C@H](NC(=O)Nc3nnc4nc[nH]c4n3)[C@H]12", "relative_enthalpy_ev": 0.000}
{"isomer": "O=C(C[C@H](O)c1nnn(/C=N/c2ccccn2)n1)N1CCNC1", "relative_enthalpy_ev": 1.563}
{"isomer": "O=C(N[C@H]1C[C@H]2NCN[C@H]2C1)c1cncc(Oc2nnn[nH]2)c1", "relative_enthalpy_ev": 1.608}
{"isomer": "Nc1nnncc1/C=N/c1ncnc(COC2CCOCC2)n1", "relative_enthalpy_ev": 2.451}
{"isomer": "CCc1cnncc1CCC[C@H](Oc1nnn[nH]1)c1conn1", "relative_enthalpy_ev": 4.283}

**C8H6BrF (±0.009 eV)**

{"isomer": "Fc1ccc(/C=C/Br)cc1", "relative_enthalpy_ev": 0.000}
{"isomer": "Fc1ccc(/C=C\\Br)cc1", "relative_enthalpy_ev": 0.043}

**C11H12FNO2 (±0.03 eV)**

{"isomer": "NC(=O)C[C@H](CC=O)c1ccc(F)cc1", "relative_enthalpy_ev": 0.000}
{"isomer": "Nc1ccc(CC(=O)C(=O)CCF)cc1", "relative_enthalpy_ev": 0.611}
{"isomer": "CO[C@](O)(CC#N)Cc1ccc(F)cc1", "relative_enthalpy_ev": 0.774}
{"isomer": "COC[C@H]1NC(=O)[C@@H]1c1ccc(F)cc1", "relative_enthalpy_ev": 1.200}

**C7H11NO2 (±0.02 eV)**

{"isomer": "O=CC1CCN(C=O)CC1", "relative_enthalpy_ev": 0.000}
{"isomer": "O/N=C(\\C[C@H]1CO1)C1CC1", "relative_enthalpy_ev": 3.610}